Tautomeric equilibria (computed, isolated molecules, 298.15 K, from a machine-learned potential, ±0.014 eV)

tautomer A: tautomer B; ΔH (A to B) (eV); ΔG (A to B) (eV)
- C=C(O)NCO[SiH3]: CC(=O)NCO[SiH3]; -1.019; -1.074
- CC(O)=NCO[SiH3]: CC(=O)NCO[SiH3]; -0.495; -0.536
- C=C(O)C(O)C=S: CC(=O)C(=O)CS; -0.903; -0.958
- CC(O)=C(O)C=S: CC(=O)C(=O)CS; -0.189; -0.252
- C=C(O)C(=O)CS: CC(=O)C(=O)CS; -0.241; -0.276
- C=C(O)C(O)=CS: CC(=O)C(=O)CS; -0.602; -0.643
- C=C(O)Oc1cccc(NCN)c1: CC(=O)Oc1cccc(NCN)c1; -1.084; -1.098
- COC(O)=CCl: COC(=O)CCl; -0.976; -1.008